Calculated geometry (isolated molecules, Å, at the energy minimum):

17
C7H8ClN
C -0.3590 0.3519 -0.7538
H -0.5999 0.2808 -2.8897
C 0.9839 -0.9560 -2.3706
H -1.1685 -0.2612 2.7047
N 1.5882 -1.9320 -2.5077
H -1.7079 -0.7936 0.5776
H -0.9469 1.2441 -0.5862
H -0.6510 -1.8320 -0.4843
Cl -0.3883 1.4981 4.0941
C -0.8079 -0.8732 -0.0119
H 1.1858 1.4617 1.7471
C 0.2065 0.2642 -2.1557
C -0.4098 0.5052 2.6822
H 1.3607 -0.6206 0.2010
C 0.4393 0.6799 1.6748
H 0.8530 1.1176 -2.3613
C 0.4219 -0.1351 0.4397

Structure: N#CC[C@H]1C[C@@H]1/C=C/Cl

17
C7H8ClN
C -1.1054 1.3929 -0.7063
C 1.1850 0.2285 -0.7059
H 0.5438 0.7264 1.3410
H 0.5799 -2.1983 0.3744
H 1.6284 1.2026 -0.8455
C -0.3235 0.1549 -0.6097
Cl -3.2259 0.1929 -1.8706
H -2.8554 2.4560 -1.2632
H -0.2194 -1.6608 1.8436
H -0.6474 2.3006 -0.3288
C 0.5398 -0.0682 0.6076
H -0.7885 -0.7248 -1.0310
C -2.3290 1.5171 -1.2161
N 2.8461 -1.8074 2.5195
C 1.8628 -1.6692 1.9279
C 0.6208 -1.4628 1.1782
H 1.6878 -0.5804 -1.2151

Structure: N#CC[C@H]1C[C@@H]1/C=C\Cl

17
C7H8FN
H -0.1579 2.1596 -0.6696
H 1.2853 -2.3311 -0.4444
C -0.5789 -1.2727 -0.5226
F -0.2486 -3.4404 0.2567
H 1.8228 0.9887 -1.6646
C 1.3016 0.5051 -0.8536
H -1.6370 -1.3736 -0.3129
C -1.5024 1.2272 1.5992
C 0.2208 -2.2976 -0.2656
C 0.1288 1.2118 -0.2372
N -2.6302 1.3162 1.8372
H 1.9307 -0.0667 -0.1868
H 0.2751 0.1490 1.6223
C -0.0934 -0.0014 -1.1065
H -0.5017 0.2247 -2.0827
H 0.4680 1.8909 1.7774
C -0.0830 1.1102 1.2539

Structure: N#CC[C@H]1C[C@H]1/C=C/F

17
C7H8FN
H -1.3052 0.9681 1.1445
C 1.1593 -0.3947 1.3852
H -0.3122 -1.9578 1.0898
C -0.7614 -0.4661 -0.4528
C 0.1127 0.4090 -2.5928
C 1.2341 1.0604 1.5073
N 1.2695 2.2120 1.6032
C -1.4091 -0.0672 0.8512
C -0.1716 -0.9092 0.8690
F -0.2757 -0.6954 -3.2580
H 0.2491 1.4706 -0.8461
C -0.0923 0.5457 -1.2894
H -1.2513 -1.2511 -1.0096
H 0.5828 1.1358 -3.2355
H -2.3472 -0.5288 1.1168
H 1.9749 -0.7237 0.7399
H 1.3435 -0.8077 2.3772

Structure: N#CC[C@H]1C[C@H]1/C=C\F

17
C7H8FN
H 1.0390 -2.0237 1.2371
H 0.1476 1.3081 -1.4799
C 1.0723 -2.4407 -0.7920
C 0.5819 -0.1902 0.0887
C 0.9139 -1.6236 0.2385
C -0.2311 2.5793 0.8209
H -1.5773 -0.5316 0.3074
F 1.3603 -3.7404 -0.6161
H -0.4586 -0.3634 -1.8813
H 1.3081 0.4946 0.5103
C -0.8492 0.2614 0.2058
H -2.1818 1.8969 0.6250
H 0.9966 -2.1710 -1.8343
H -1.3212 1.2944 2.0347
N 0.5688 3.4025 0.6833
C -1.2214 1.5136 0.9710
C -0.1478 0.3338 -1.1190

Structure: N#CC[C@H]1C[C@@H]1/C=C/F

19
C7H8N2O2
C 0.2921 -0.7551 -0.6441
C 1.7484 -0.5653 -0.2677
N 2.7098 3.4993 -0.5461
H 0.0957 -1.4160 -1.4764
H -0.5716 -0.1728 1.3054
H 2.4815 -1.1545 -0.7950
H -2.1468 -2.1278 -0.4652
O -3.7952 -2.1528 1.2782
O -2.5822 -0.7417 2.3984
C -0.7231 -0.7626 0.4102
H 0.5268 1.6659 0.7600
C 0.7118 1.8216 -0.3019
C 1.8227 2.7676 -0.4297
H 1.2636 0.6253 -2.0486
C 1.0336 0.5195 -0.9980
N -2.8036 -1.4493 1.4257
H 1.9583 -0.4004 0.7797
H -0.1824 2.2806 -0.7241
C -1.8398 -1.4814 0.3393

Structure: N#CC[C@H]1C[C@H]1/C=C/[N+](=O)[O-]